## Calculated reaction thermochemistry (gas phase, 298.15 K, ±0.6 kcal/mol)

reaction: type | heat of reaction (kcal/mol) | ΔG (kcal/mol)
ClC1=CC2C=CCC1C2 + [H][H] ⇌ ClC1CC2C=CCC1C2: hydrogenation of the C=C bond | -31.9 | -23.2
ClC1=CC2C=CCC1C2 + Cl ⇌ ClC1(Cl)CC2C=CCC1C2: addition of hydrogen chloride to the C=C bond | -14.8 | -3.7
NN1CCC(C2CC2)C1 + [H][H] ⇌ CC(C)C1CCN(N)C1: opening of the three-membered ring with hydrogen | -37.7 | -29.5
NN1CCC(C2CC2)C1 + ClCl ⇌ NN1CCC(C2CC2)C1Cl + Cl: chlorination of a saturated carbon | -37.5 | -36.9
CC#CCC(C)N=O + C ⇌ C#CC + CCC(C)N=O: exchange of groups with methane | 5.5 | 5.3
CC#CCC(C)N=O + [H][H] ⇌ CC=CCC(C)N=O: hydrogenation of the C#C bond to C=C | -38.7 | -29.1
C=CC1CCC(c2ccccc2)CC1 + Br ⇌ CC(Br)C1CCC(c2ccccc2)CC1: addition of hydrogen bromide to the C=C bond | -19.2 | -7.9
C=CC1CCC(c2ccccc2)CC1 + O[N+](=O)[O-] ⇌ C=CC1CCC(c2ccccc2[N+](=O)[O-])CC1 + O: nitration of the aromatic ring with nitric acid | -27.9 | -26.2
O=C(OCS)C(O)CO + C ⇌ CC(O)CO + O=COCS: exchange of groups with methane | 7.3 | 5.3
O=C(OCS)C(O)CO ⇌ O=C(C=CO)OCS + O: loss of water | -3.2 | -13.5
CN(CC=O)C(=O)C[N+](=O)[O-] + C ⇌ CC[N+](=O)[O-] + CN(C=O)CC=O: exchange of groups with methane | 0.4 | -2.0
CN(CC=O)C(=O)C[N+](=O)[O-] + CO ⇌ COC(O)CN(C)C(=O)C[N+](=O)[O-]: addition of methanol to the carbonyl group | -15.1 | -1.5